Bond lengths and angles, calculated (gas phase, atoms numbered as in the SMILES, hydrogens last)

**COc1ccc(CC(=O)OC[SiH3])cc1**

bond	length (Å)
C1-O2	1.414
O2-C3	1.359
C3:C4	1.397
C4:C5	1.383
C5:C6	1.398
C6-C7	1.509
C7-C8	1.508
C8=O9	1.205
C8-O10	1.344
O10-C11	1.446
C11-Si12	1.889
C6:C13	1.387
C13:C14	1.395
C14:C3	1.391
C1-H15	1.091
C1-H16	1.085
C1-H17	1.091
C4-H18	1.080
C5-H19	1.082
C7-H20	1.087
C7-H21	1.088
C11-H22	1.088
C11-H23	1.089
Si12-H24	1.475
Si12-H25	1.472
Si12-H26	1.476
C13-H27	1.082
C14-H28	1.079

angle	value (degrees)
C1-O2-C3	116.8
O2-C3-C4	115.8
O2-C3-C14	124.5
C4-C3-C14	119.8
C3-C4-C5	120.1
C4-C5-C6	120.9
C5-C6-C7	120.4
C5-C6-C13	118.4
C7-C6-C13	121.2
C6-C7-C8	109.0
C7-C8-O9	125.2
C7-C8-O10	110.8
O9-C8-O10	123.9
C8-O10-C11	115.3

**CCS(=O)(=O)c1cc(NN)c2c(Cl)cc(C(N)=O)cc2c1C**

bond	length (Å)
C1-C2	1.518
C2-S3	1.777
S3=O4	1.434
S3=O5	1.436
S3-C6	1.784
C6:C7	1.404
C7:C8	1.379
C8-N9	1.385
N9-N10	1.405
C8:C11	1.444
C11:C12	1.428
C12-Cl13	1.745
C12:C14	1.373
C14:C15	1.403
C15-C16	1.498
C16-N17	1.364
C16=O18	1.215
C15:C19	1.369
C19:C20	1.413
C20:C21	1.435
C21-C22	1.505
C21:C6	1.376
C20:C11	1.437
C1-H23	1.087
C1-H24	1.089
C1-H25	1.088
C2-H26	1.089
C2-H27	1.091
C7-H28	1.077
N9-H29	1.000
N10-H30	1.011
N10-H31	1.016
C14-H32	1.080
N17-H33	1.005
N17-H34	1.002
C19-H35	1.078
C22-H36	1.083
C22-H37	1.089
C22-H38	1.091

angle	value (degrees)
C1-C2-S3	112.8
C2-S3-O4	108.1
C2-S3-O5	107.5
C2-S3-C6	103.5
O4-S3-O5	119.4
O4-S3-C6	110.0
O5-S3-C6	107.2
S3-C6-C7	114.5
S3-C6-C21	123.2
C7-C6-C21	122.3
C6-C7-C8	122.5
C7-C8-N9	118.7
C7-C8-C11	118.3
N9-C8-C11	122.9

**CN(CO[C@@H](O)[C@@H]1N[C@H](/C=N\O)[C@@H]2CCCO[C@H]21)c1ccccc1**

bond	length (Å)
C1-N2	1.451
N2-C3	1.417
C3-O4	1.430
O4-C5	1.406
C5-O6	1.396
C5-C7	1.520
C7-N8	1.473
N8-C9	1.484
C9-C10	1.502
C10=N11	1.275
N11-O12	1.408
C9-C13	1.537
C13-C14	1.516
C14-C15	1.533
C15-C16	1.524
C16-O17	1.426
O17-C18	1.404
N2-C19	1.399
C19:C20	1.404
C20:C21	1.388
C21:C22	1.391
C22:C23	1.388
C23:C24	1.390
C18-C7	1.511
C24:C19	1.401
C18-C13	1.519
C1-H25	1.087
C1-H26	1.093
C1-H27	1.089
C3-H28	1.088
C3-H29	1.093
C5-H30	1.095
O6-H31	0.971
C7-H32	1.093
N8-H33	1.008
C9-H34	1.089
C10-H35	1.083
O12-H36	0.959
C13-H37	1.095
C14-H38	1.093
C14-H39	1.089
C15-H40	1.091
C15-H41	1.092
C16-H42	1.087
C16-H43	1.097
C18-H44	1.102
C20-H45	1.079
C21-H46	1.081
C22-H47	1.080
C23-H48	1.081
C24-H49	1.079

angle	value (degrees)
C1-N2-C3	116.1
C1-N2-C19	117.8
C3-N2-C19	118.8
N2-C3-O4	110.4
C3-O4-C5	112.7
O4-C5-O6	112.0
O4-C5-C7	105.9
O6-C5-C7	110.8
C5-C7-N8	109.3
C5-C7-C18	114.6
N8-C7-C18	101.6
C7-N8-C9	110.1
N8-C9-C10	109.7
N8-C9-C13	103.8

**CN(CO[C@@H](O)[C@H]1N[C@@H](/C=N/O)[C@@H]2CCCO[C@H]21)c1ccccc1**

bond	length (Å)
C1-N2	1.454
N2-C3	1.455
C3-O4	1.405
O4-C5	1.408
C5-O6	1.405
C5-C7	1.521
C7-N8	1.464
N8-C9	1.470
C9-C10	1.494
C10=N11	1.271
N11-O12	1.404
C9-C13	1.532
C13-C14	1.515
C14-C15	1.534
C15-C16	1.526
C16-O17	1.425
O17-C18	1.408
N2-C19	1.412
C19:C20	1.398
C20:C21	1.392
C21:C22	1.387
C22:C23	1.391
C23:C24	1.388
C18-C7	1.520
C24:C19	1.403
C18-C13	1.520
C1-H25	1.088
C1-H26	1.096
C1-H27	1.087
C3-H28	1.092
C3-H29	1.091
C5-H30	1.098
O6-H31	0.966
C7-H32	1.092
N8-H33	1.011
C9-H34	1.099
C10-H35	1.089
O12-H36	0.960
C13-H37	1.090
C14-H38	1.091
C14-H39	1.095
C15-H40	1.092
C15-H41	1.091
C16-H42	1.098
C16-H43	1.088
C18-H44	1.101
C20-H45	1.079
C21-H46	1.081
C22-H47	1.080
C23-H48	1.082
C24-H49	1.080

angle	value (degrees)
C1-N2-C3	114.8
C1-N2-C19	117.1
C3-N2-C19	115.6
N2-C3-O4	113.5
C3-O4-C5	113.7
O4-C5-O6	111.1
O4-C5-C7	110.8
O6-C5-C7	106.2
C5-C7-N8	114.3
C5-C7-C18	115.1
N8-C7-C18	101.7
C7-N8-C9	110.7
N8-C9-C10	113.6
N8-C9-C13	105.4

**NCCS(=O)(=O)NCc1ccccc1**

bond	length (Å)
N1-C2	1.466
C2-C3	1.520
C3-S4	1.784
S4=O5	1.427
S4=O6	1.428
S4-N7	1.632
N7-C8	1.463
C8-C9	1.507
C9:C10	1.392
C10:C11	1.392
C11:C12	1.389
C12:C13	1.392
C13:C14	1.389
C14:C9	1.395
N1-H15	1.010
N1-H16	1.012
C2-H17	1.094
C2-H18	1.088
C3-H19	1.090
C3-H20	1.091
N7-H21	1.017
C8-H22	1.089
C8-H23	1.096
C10-H24	1.083
C11-H25	1.081
C12-H26	1.081
C13-H27	1.081
C14-H28	1.081

angle	value (degrees)
N1-C2-C3	111.2
C2-C3-S4	113.0
C3-S4-O5	106.6
C3-S4-O6	107.2
C3-S4-N7	106.7
O5-S4-O6	121.5
O5-S4-N7	106.8
O6-S4-N7	107.3
S4-N7-C8	118.0
N7-C8-C9	110.4
C8-C9-C10	120.1
C8-C9-C14	120.7
C10-C9-C14	119.2
C9-C10-C11	120.6